**Calculated molecules in contact (isolated molecules, best geometry found, against the relaxed molecules far apart, ±0.4 kJ/mol)**

pair: binding energy (kJ/mol) | closest contact
[OH-] with C1CO1: 56 | O···H 1.83 Å
CCO with C: 6 | H···H 2.45 Å

9
[OH-] and C1CO1, binding energy 56 kJ/mol
O -0.339 -2.440 0.013
H -0.601 -3.252 -0.430
C -0.383 1.298 0.202
C 0.639 0.276 0.002
O 0.380 1.295 -1.004
H -1.420 1.009 0.087
H -0.195 2.145 0.855
H 1.589 0.425 0.504
H 0.330 -0.755 -0.230

14
CCO and C, binding energy 6 kJ/mol
C -0.041 -1.814 -0.023
C -1.248 -0.899 -0.032
O -1.297 -0.055 1.108
H -0.053 -2.475 -0.889
H -0.034 -2.421 0.880
H 0.883 -1.235 -0.054
H -2.167 -1.482 -0.002
H -1.269 -0.303 -0.950
H -0.530 0.520 1.079
C 1.149 2.031 -0.222
H 1.839 2.680 -0.752
H 0.702 1.335 -0.926
H 1.694 1.483 0.543
H 0.372 2.635 0.239